Computed heats of reaction (gas phase, 298.15 K, ±2 to 5 kJ/mol)

| reaction | type | ΔH (kJ/mol) | ΔG (kJ/mol) |
| --- | --- | --- | --- |
| OCC=NCCc1ccccc1 + ClCl (chlorine) ⇌ OCC=NCC(Cl)c1ccccc1 + Cl (hydrogen chloride) | chlorination of a saturated carbon | -120 | -118 |
| N#Cc1ccc(C2CC=CCC2)cc1 + O[N+](=O)[O-] (nitric acid) ⇌ N#Cc1ccc(C2CC=CCC2)c([N+](=O)[O-])c1 + O (water) | nitration of the aromatic ring with nitric acid | -105 | -98 |
| CC(C)C(C)CCCN + ClCl (chlorine) ⇌ CC(C)C(C)C(Cl)CCN + Cl (hydrogen chloride) | chlorination of a saturated carbon | -133 | -127 |
| COC(=O)Oc1conc1Oc1ccc(C#N)nn1 + O[N+](=O)[O-] (nitric acid) ⇌ COC(=O)Oc1conc1Oc1nnc(C#N)cc1[N+](=O)[O-] + O (water) | nitration of the aromatic ring with nitric acid | -69 | -62 |
| CCC(=O)COC + NO (hydroxylamine) ⇌ CCC(COC)=NO + O (water) | oxime formation | -45 | -37 |
| Nc1cnncc1CO + O[N+](=O)[O-] (nitric acid) ⇌ Nc1c(CO)cnnc1[N+](=O)[O-] + O (water) | nitration of the aromatic ring with nitric acid | -116 | -109 |